## Calculated conformers of O=[N+]([O-])c1ccc(/C=N/Cc2ccncc2)cc1 (gas phase, atoms numbered as in the SMILES, hydrogens last, ±0.1 kcal/mol)

conformer,shape,ΔE (kcal/mol)
1,O1-N2-C4-C5 180°; C6-C7-C8-N9 -179°; C8-N9-C10-C11 -123°; N9-C10-C11-C12 -169°,0.00
2,O1-N2-C4-C5 2°; C6-C7-C8-N9 -176°; C8-N9-C10-C11 -121°; N9-C10-C11-C12 146°,0.09
3,O1-N2-C4-C5 -177°; C6-C7-C8-N9 -1°; C8-N9-C10-C11 123°; N9-C10-C11-C12 -137°,0.10
4,O1-N2-C4-C5 179°; C6-C7-C8-N9 0°; C8-N9-C10-C11 121°; N9-C10-C11-C12 -131°,0.11